## Computed conformers of Nc1ccc(CC(=O)OC(=O)CC(=O)O)cc1 (gas phase, atoms numbered as in the SMILES, hydrogens last, ±0.1 kcal/mol)

{"conformer": "1", "shape": "H18-N1-C2-C3 -30°; C4-C5-C6-C7 114°; C5-C6-C7-O8 148°; C6-C7-O9-C10 -47°; C7-O9-C10-O11 -33°; hydrogen bond O15-H···O11 1.79 Å", "delta_e_kcal_per_mol": 0.00}
{"conformer": "2", "shape": "H18-N1-C2-C3 26°; C4-C5-C6-C7 72°; C5-C6-C7-O8 -105°; C6-C7-O9-C10 -159°; C7-O9-C10-O11 -148°", "delta_e_kcal_per_mol": 0.83}
{"conformer": "3", "shape": "H18-N1-C2-C3 -155°; C4-C5-C6-C7 -111°; C5-C6-C7-O8 -135°; C6-C7-O9-C10 44°; C7-O9-C10-O11 27°", "delta_e_kcal_per_mol": 1.16}
{"conformer": "4", "shape": "H18-N1-C2-C3 -156°; C4-C5-C6-C7 -91°; C5-C6-C7-O8 3°; C6-C7-O9-C10 156°; C7-O9-C10-O11 161°", "delta_e_kcal_per_mol": 1.60}
{"conformer": "5", "shape": "H18-N1-C2-C3 157°; C4-C5-C6-C7 -95°; C5-C6-C7-O8 -106°; C6-C7-O9-C10 159°; C7-O9-C10-O11 158°", "delta_e_kcal_per_mol": 1.87}